## Calculated bonds broken and formed (gas phase, 298.15 K, bond dissociation enthalpies in kcal/mol, machine-learned potential, ±0.5 kcal/mol)

CC(CCS(C)(=O)=O)OO + OO -> CC(CCO)OO + CS(=O)(=O)O; broken C-S in CC(CCS(C)(=O)=O)OO 75.9, O-O in OO 50.1; formed C-O in CC(CCO)OO 96.0, S-O in CS(=O)(=O)O 90.4; ΔH 126.0 - 186.4 = -60.4 kcal/mol

CC(CCS(C)(=O)=O)c1ccccc1 + Cl -> CC(Cl)CCS(C)(=O)=O + c1ccccc1; broken C-C in CC(CCS(C)(=O)=O)c1ccccc1 102.8, Cl-H in Cl 103.0; formed C-Cl in CC(Cl)CCS(C)(=O)=O 86.2, C-H in c1ccccc1 112.6; ΔH 205.8 - 198.8 = 7.0 kcal/mol

CC(CCS)C(C)(C)C + CCl -> CCS + CC(CCl)C(C)(C)C; broken C-C in CC(CCS)C(C)(C)C 82.0, C-Cl in CCl 83.6; formed C-C in CCS 83.7, C-Cl in CC(CCl)C(C)(C)C 84.3; ΔH 165.6 - 168.0 = -2.4 kcal/mol